Reaction thermochemistry (computed, isolated molecules, 298.15 K, from a machine-learned potential, ±0.03 eV):

{"reaction": "CC(C)COC(=O)C(O)S + C (methane) → CC(C)COC=O + CC(O)S", "delta_h_ev": 0.286}
{"reaction": "CC(C)COC(=O)C(O)S + ClCl (chlorine) → CC(C)C(Cl)OC(=O)C(O)S + Cl (hydrogen chloride)", "delta_h_ev": -1.276}
{"reaction": "CC(C)COC(=O)C(O)S + C (methane) → CC(=O)OCC(C)C + OCS", "delta_h_ev": 0.161}
{"reaction": "CC(C)COC(=O)C(O)S + O (water) → CC(C)CO + O=C(O)C(O)S", "delta_h_ev": 0.277}
{"reaction": "CC(C)COC(=O)C(O)S + ClCl (chlorine) → CC(C)COC(=O)C(O)(S)Cl + Cl (hydrogen chloride)", "delta_h_ev": -1.192}
{"reaction": "CC(C)COC(=O)C(O)S → CC(C)COC(=O)C(=O)S + [H][H] (hydrogen)", "delta_h_ev": 0.673}
{"reaction": "CSCN=CCN + ClCl (chlorine) → CSCN=CC(N)Cl + Cl (hydrogen chloride)", "delta_h_ev": -1.451}
{"reaction": "CSCN=CCN + ClCl (chlorine) → NCC=NCSCCl + Cl (hydrogen chloride)", "delta_h_ev": -1.209}
{"reaction": "CSCN=CCN + [H][H] (hydrogen) → CSCNCCN", "delta_h_ev": -0.946}
{"reaction": "CSCN=CCN + C (methane) → CC=NCSC + CN (methylamine)", "delta_h_ev": 0.191}
{"reaction": "CSCN=CCN + OO (hydrogen peroxide) → CS(=O)CN=CCN + O (water)", "delta_h_ev": -2.312}
{"reaction": "CSCN=CCN + C (methane) → C=NCSC + CCN (ethylamine)", "delta_h_ev": 0.378}
{"reaction": "OCC1=NOCC1 + ClCl (chlorine) → OC(Cl)C1=NOCC1 + Cl (hydrogen chloride)", "delta_h_ev": -1.410}
{"reaction": "OCC1=NOCC1 + ClCl (chlorine) → OCC1=NOCC1Cl + Cl (hydrogen chloride)", "delta_h_ev": -1.223}
{"reaction": "OCC1=NOCC1 → O=CC1=NOCC1 + [H][H] (hydrogen)", "delta_h_ev": 0.713}
{"reaction": "OCC1=NOCC1 + C (methane) → CC1=NOCC1 + CO (methanol)", "delta_h_ev": 0.180}
{"reaction": "OCC1=NOCC1 + [H][H] (hydrogen) → OCC1CCON1", "delta_h_ev": -0.586}
{"reaction": "Oc1cccc2ccccc12 (1-hydroxynaphthalene) + ClCl (chlorine) → Oc1cccc2c(Cl)cccc12 + Cl (hydrogen chloride)", "delta_h_ev": -1.267}
{"reaction": "Oc1cccc2ccccc12 (1-hydroxynaphthalene) + ClCl (chlorine) → Oc1cccc2ccc(Cl)cc12 + Cl (hydrogen chloride)", "delta_h_ev": -1.278}
{"reaction": "Oc1cccc2ccccc12 (1-hydroxynaphthalene) + O[N+](=O)[O-] (nitric acid) → O=[N+]([O-])c1ccc(O)c2ccccc12 + O (water)", "delta_h_ev": -1.197}
{"reaction": "Oc1cccc2ccccc12 (1-hydroxynaphthalene) + O[N+](=O)[O-] (nitric acid) → O=[N+]([O-])c1cccc2cccc(O)c12 + O (water)", "delta_h_ev": -1.083}
{"reaction": "CC(C)CNC(=O)C(N)N + O (water) → CC(C)CN + NC(N)C(=O)O", "delta_h_ev": 0.435}
{"reaction": "CC(C)CNC(=O)C(N)N + ClCl (chlorine) → CC(C)(Cl)CNC(=O)C(N)N + Cl (hydrogen chloride)", "delta_h_ev": -1.442}
{"reaction": "CC(C)CNC(=O)C(N)N + ClCl (chlorine) → CC(C)C(Cl)NC(=O)C(N)N + Cl (hydrogen chloride)", "delta_h_ev": -1.366}
{"reaction": "CC(C)CNC(=O)C(N)N + C (methane) → CC(=O)NCC(C)C + NCN", "delta_h_ev": 0.357}
{"reaction": "C=CC1CC(=O)N(Br)C1 + Br (hydrogen bromide) → O=C1CC(CCBr)CN1Br", "delta_h_ev": -0.730}
{"reaction": "C=CC1CC(=O)N(Br)C1 + Cl (hydrogen chloride) → O=C1CC(CCCl)CN1Br", "delta_h_ev": -0.635}
{"reaction": "C=CC1CC(=O)N(Br)C1 + ClCl (chlorine) → C=CC1CN(Br)C(=O)C1Cl + Cl (hydrogen chloride)", "delta_h_ev": -1.125}
{"reaction": "C=CC1CC(=O)N(Br)C1 + Br (hydrogen bromide) → CC(Br)C1CC(=O)N(Br)C1", "delta_h_ev": -0.848}
{"reaction": "C=CC1CC(=O)N(Br)C1 + O (water) → CC(O)C1CC(=O)N(Br)C1", "delta_h_ev": -0.561}
{"reaction": "C=CC1CC(=O)N(Br)C1 + C (methane) → C=C (ethylene) + CC1CC(=O)N(Br)C1", "delta_h_ev": 0.205}
{"reaction": "C=CC1CC(=O)N(Br)C1 + ClCl (chlorine) → C=CC1CC(=O)N(Br)C1Cl + Cl (hydrogen chloride)", "delta_h_ev": -1.366}
{"reaction": "C=CC1CC(=O)N(Br)C1 + C=CC=C (1,3-butadiene) → O=C1CC(C2CC=CCC2)CN1Br", "delta_h_ev": -1.743}
{"reaction": "[N-]=[N+]=CC(=O)CCl + [H][H] (hydrogen) → [N-]=[N+]=CC(O)CCl", "delta_h_ev": -0.335}
{"reaction": "[N-]=[N+]=CC(=O)CCl + C (methane) → C=[N+]=[N-] (diazomethane) + CC(=O)CCl", "delta_h_ev": 0.495}
{"reaction": "[N-]=[N+]=CC(=O)CCl + CN (methylamine) → CN=C(C=[N+]=[N-])CCl + O (water)", "delta_h_ev": 0.046}
{"reaction": "[N-]=[N+]=CC(=O)CCl + C (methane) → CCCl (chloroethane) + [N-]=[N+]=CC=O", "delta_h_ev": 0.313}
{"reaction": "[N-]=[N+]=CC(=O)CCl + O (water) → [N-]=[N+]=CC(O)(O)CCl", "delta_h_ev": 0.093}
{"reaction": "[N-]=[N+]=CC(=O)CCl + O (water) → [N-]=[N+]=CC(=O)CO + Cl (hydrogen chloride)", "delta_h_ev": 0.165}
{"reaction": "[N-]=[N+]=CC(=O)CCl + C#N (hydrogen cyanide) → N#CC(O)(C=[N+]=[N-])CCl", "delta_h_ev": 0.022}
{"reaction": "[N-]=[N+]=CC(=O)CCl + ClCl (chlorine) → [N-]=[N+]=CC(=O)C(Cl)Cl + Cl (hydrogen chloride)", "delta_h_ev": -1.057}
{"reaction": "NC(=O)c1cc(S)n[nH]1 + ClCl (chlorine) → NC(=O)c1[nH]nc(S)c1Cl + Cl (hydrogen chloride)", "delta_h_ev": -1.176}
{"reaction": "NC(=O)c1cc(S)n[nH]1 + C (methane) → Cc1cc(S)n[nH]1 + NC=O (formamide)", "delta_h_ev": 0.382}
{"reaction": "NC(=O)c1cc(S)n[nH]1 + O (water) → N (ammonia) + O=C(O)c1cc(S)n[nH]1", "delta_h_ev": 0.087}
{"reaction": "NC(=O)c1cc(S)n[nH]1 + O[N+](=O)[O-] (nitric acid) → NC(=O)c1[nH]nc(S)c1[N+](=O)[O-] + O (water)", "delta_h_ev": -1.262}